Calculated vibrations (gas phase, harmonic):

**c1cc(CS[C@H]2CC[C@H]3CCCOC[C@H]3CC2)ccn1, C17H25NOS**

Harmonic vibrations (cm^-1): 15, 25, 41, 54, 85, 114, 138, 159, 160, 214, 233, 272, 275, 290, 300, 326, 337, 346, 385, 389, 401, 439, 467, 488, 523, 562, 576, 578, 666, 676, 705, 729, 762, 767, 796, 822, 829, 836, 850, 880, 885, 898, 905, 913, 939, 962, 979, 981, 988, 1003, 1008, 1013, 1049, 1062, 1069, 1090, 1098, 1102, 1107, 1116, 1148, 1162, 1170, 1179, 1202, 1216, 1222, 1229, 1242, 1247, 1260, 1265, 1279, 1285, 1293, 1306, 1317, 1324, 1325, 1349, 1362, 1366, 1376, 1382, 1386, 1393, 1398, 1401, 1407, 1414, 1426, 1444, 1468, 1484, 1487, 1489, 1495, 1500, 1506, 1512, 1520, 1530, 1610, 1646, 2982, 2995, 2996, 3012, 3018, 3022, 3022, 3027, 3034, 3041, 3043, 3053, 3064, 3065, 3068, 3069, 3070, 3074, 3082, 3095, 3104, 3168, 3173, 3186, 3196
Zero-point energy: 10.809 eV
Entropy at 298.15 K (vibrations below 60 cm^-1 counted as 60): 571.9 J/(mol K)
Rotational constants (GHz): 0.907, 0.132, 0.129

**c1cc(CS[C@H]2CC[C@H]3CCCOC[C@@H]3CC2)ccn1, C17H25NOS**

Harmonic vibrations (cm^-1): 15, 27, 30, 55, 74, 112, 125, 142, 153, 191, 235, 246, 281, 285, 315, 323, 343, 351, 384, 390, 407, 425, 464, 488, 500, 523, 574, 578, 599, 676, 717, 750, 759, 764, 820, 831, 833, 839, 851, 871, 883, 884, 900, 940, 947, 974, 979, 997, 1003, 1005, 1008, 1037, 1053, 1084, 1089, 1090, 1096, 1102, 1112, 1124, 1144, 1155, 1168, 1184, 1188, 1209, 1231, 1237, 1242, 1262, 1266, 1272, 1278, 1284, 1287, 1306, 1315, 1324, 1337, 1348, 1355, 1367, 1378, 1385, 1387, 1390, 1397, 1402, 1405, 1417, 1429, 1444, 1474, 1487, 1488, 1490, 1496, 1499, 1504, 1512, 1518, 1530, 1611, 1646, 2970, 2989, 3007, 3012, 3015, 3021, 3027, 3027, 3029, 3035, 3037, 3058, 3060, 3065, 3069, 3076, 3077, 3081, 3082, 3090, 3110, 3167, 3173, 3184, 3195
Zero-point energy: 10.809 eV
Entropy at 298.15 K (vibrations below 60 cm^-1 counted as 60): 577.7 J/(mol K)
Rotational constants (GHz): 0.677, 0.139, 0.133

**c1cc(CS[C@H]2CC[C@H]3COC[C@H]4CC[C@@]342)c2cccnc2c1, C20H23NOS**

Harmonic vibrations (cm^-1): 11, 19, 43, 65, 92, 94, 114, 130, 153, 179, 190, 221, 244, 262, 286, 312, 346, 361, 373, 425, 445, 462, 474, 493, 502, 524, 536, 555, 565, 591, 631, 655, 674, 706, 743, 747, 760, 790, 815, 820, 822, 834, 842, 883, 890, 905, 912, 918, 932, 946, 961, 967, 972, 995, 996, 998, 1007, 1026, 1036, 1055, 1062, 1072, 1087, 1097, 1107, 1145, 1148, 1159, 1168, 1179, 1185, 1199, 1215, 1223, 1229, 1248, 1252, 1252, 1270, 1271, 1272, 1283, 1288, 1293, 1297, 1317, 1326, 1336, 1344, 1354, 1355, 1382, 1400, 1402, 1418, 1431, 1442, 1472, 1480, 1490, 1495, 1504, 1505, 1511, 1524, 1542, 1618, 1642, 1659, 2989, 2999, 3010, 3035, 3046, 3054, 3059, 3059, 3066, 3071, 3074, 3094, 3094, 3106, 3113, 3118, 3134, 3163, 3171, 3193, 3198, 3212, 3215
Zero-point energy: 10.633 eV
Entropy at 298.15 K (vibrations below 60 cm^-1 counted as 60): 592.4 J/(mol K)
Rotational constants (GHz): 0.413, 0.162, 0.153

**c1cc(CS[C@H]2CCC[C@H]3CNC[C@@H]32)ncn1, C13H19N3S**

Harmonic vibrations (cm^-1): 15, 32, 41, 78, 111, 122, 153, 171, 194, 228, 288, 318, 332, 358, 374, 384, 433, 467, 492, 505, 570, 594, 610, 686, 720, 756, 787, 805, 843, 850, 857, 869, 882, 896, 914, 940, 967, 981, 988, 997, 1007, 1019, 1074, 1082, 1092, 1096, 1114, 1129, 1134, 1145, 1160, 1177, 1182, 1201, 1221, 1236, 1244, 1253, 1260, 1293, 1294, 1298, 1313, 1328, 1339, 1350, 1361, 1371, 1373, 1381, 1407, 1415, 1420, 1447, 1466, 1490, 1492, 1503, 1508, 1523, 1540, 1599, 1630, 2984, 2999, 3009, 3013, 3017, 3020, 3025, 3044, 3072, 3072, 3074, 3080, 3082, 3087, 3146, 3179, 3187, 3208, 3579
Zero-point energy: 8.459 eV
Entropy at 298.15 K (vibrations below 60 cm^-1 counted as 60): 520.2 J/(mol K)
Rotational constants (GHz): 0.684, 0.268, 0.257

**c1cc(CS[C@H]2CCCc3scnc32)co1, C12H13NOS2**

Harmonic vibrations (cm^-1): 33, 38, 54, 80, 100, 142, 168, 199, 230, 317, 321, 328, 350, 371, 450, 486, 516, 596, 614, 616, 647, 696, 701, 719, 738, 743, 761, 812, 819, 847, 866, 872, 879, 887, 897, 912, 990, 997, 1047, 1047, 1074, 1092, 1111, 1148, 1162, 1181, 1208, 1216, 1243, 1257, 1260, 1285, 1287, 1302, 1307, 1366, 1378, 1391, 1396, 1427, 1455, 1466, 1485, 1491, 1501, 1544, 1580, 1636, 3026, 3031, 3047, 3067, 3068, 3080, 3096, 3100, 3133, 3228, 3256, 3284, 3290
Zero-point energy: 6.251 eV
Entropy at 298.15 K (vibrations below 60 cm^-1 counted as 60): 500.9 J/(mol K)
Rotational constants (GHz): 0.789, 0.284, 0.238

**c1cc(CSc2cc3nnoc3nn2)cs1, C9H6N4OS2**

Harmonic vibrations (cm^-1): 17, 38, 54, 97, 136, 147, 231, 247, 322, 331, 350, 385, 418, 464, 468, 558, 587, 612, 632, 654, 678, 687, 702, 716, 734, 795, 810, 817, 846, 863, 897, 901, 908, 947, 958, 990, 1073, 1099, 1150, 1168, 1186, 1232, 1273, 1276, 1283, 1363, 1410, 1431, 1448, 1461, 1467, 1581, 1607, 1654, 3072, 3149, 3208, 3218, 3251, 3255
Zero-point energy: 3.925 eV
Entropy at 298.15 K (vibrations below 60 cm^-1 counted as 60): 480.3 J/(mol K)
Rotational constants (GHz): 0.822, 0.256, 0.220